Calculated positions (Å) and forces (eV/Å, ±0.009), distorted molecules. Atoms in the order of the SMILES, hydrogens last

## C=C[C@@H](O/C=C/CO)C(=O)OC

Energy above the relaxed shape: 1.977 eV

atom	x (Å)	y (Å)	z (Å)	Fx (eV/Å)	Fy (eV/Å)	Fz (eV/Å)
C1	2.157	1.224	-2.765	-3.067	-1.640	2.535
C2	2.062	0.546	-1.557	0.723	1.775	-3.252
C3	0.797	0.144	-0.948	-3.053	4.845	-0.426
O4	0.847	-1.095	-0.511	-0.076	-3.505	0.891
C5	-0.283	-1.677	-0.032	-0.613	-2.194	2.019
C6	-1.530	-1.192	0.182	3.533	3.716	-1.944
C7	-2.613	-1.893	0.763	2.502	-4.988	-4.272
O8	-3.572	-2.160	-0.213	-3.414	1.856	3.117
C9	0.527	1.177	0.235	-2.308	4.167	-0.439
O10	-0.194	2.251	0.202	2.541	-4.560	-0.505
O11	1.258	0.887	1.280	0.423	-0.213	1.032
C12	1.088	1.775	2.423	-3.593	1.200	-2.434
H13	1.181	1.486	-3.257	1.297	-0.315	0.265
H14	3.064	1.451	-3.228	1.202	0.512	-0.426
H15	2.923	0.367	-0.969	0.846	-0.403	0.351
H16	-0.095	0.367	-1.621	1.062	-0.462	0.391
H17	-0.051	-2.716	0.410	-0.173	1.642	-1.055
H18	-1.690	-0.136	-0.145	-0.168	-0.848	0.240
H19	-2.170	-2.834	1.093	-0.178	-0.404	0.432
H20	-2.984	-1.469	1.543	-2.862	2.842	4.429
H21	-3.268	-2.546	-0.965	1.906	-1.564	-2.844
H22	-0.044	1.730	2.707	2.090	0.546	-0.576
H23	1.614	1.382	3.191	1.898	-1.292	2.136
H24	1.431	2.793	2.138	-0.518	-0.715	0.334

## CC(=O)OCOC(=O)/C=C/c1ccc(C)cc1

Energy above the relaxed shape: 9.573 eV

atom	x (Å)	y (Å)	z (Å)	Fx (eV/Å)	Fy (eV/Å)	Fz (eV/Å)
C1	0.741	3.657	-4.760	-1.226	3.877	5.023
C2	1.767	2.991	-4.052	4.062	-3.623	-0.007
O3	2.805	3.296	-3.517	-1.767	1.441	-0.094
O4	1.605	1.579	-4.304	-1.916	2.002	0.415
C5	2.424	0.856	-3.544	3.438	-6.033	0.943
O6	2.118	0.573	-2.150	-1.026	0.712	-0.364
C7	1.086	-0.462	-1.895	18.099	28.804	34.101
O8	0.708	-1.020	-2.567	-18.674	-28.181	-33.357
C9	0.697	-0.292	-0.356	-2.723	-4.786	-2.811
C10	-0.273	-1.213	0.118	4.011	2.693	-6.987
C11	-0.746	-1.245	1.407	2.136	2.685	0.607
C12	-1.680	-2.152	1.635	-2.721	-1.499	5.488
C13	-2.202	-2.340	2.932	-1.037	-0.892	0.354
C14	-1.668	-1.530	4.037	-7.806	-6.707	-0.852
C15	-2.203	-1.535	5.400	-6.658	-2.608	-3.734
C16	-0.807	-0.717	3.720	10.925	9.682	-3.165
C17	-0.220	-0.393	2.381	-2.372	-2.625	2.522
H18	-0.187	3.377	-4.258	-0.155	0.343	-0.242
H19	0.944	4.734	-4.699	-0.467	-0.232	0.134
H20	0.697	3.419	-5.697	-0.158	-1.838	-5.376
H21	2.501	-0.298	-4.056	-0.160	3.285	0.980
H22	3.446	1.286	-3.415	-0.943	-0.385	-0.647
H23	1.246	0.418	0.086	1.582	2.372	2.098
H24	-0.608	-1.816	-0.840	0.073	0.598	2.632
H25	-1.954	-2.823	0.932	-0.955	-1.719	-2.379
H26	-3.042	-3.165	3.071	1.920	1.929	-0.015
H27	-3.046	-2.428	5.396	1.765	2.303	0.342
H28	-2.673	-0.636	5.686	-0.300	0.958	0.364
H29	-1.519	-1.864	5.977	4.624	-1.770	4.583
H30	-0.233	-0.111	4.505	-1.265	-0.747	-0.703
H31	0.607	0.287	2.227	-0.300	-0.041	0.148

## NC(=O)c1cccnc1C(F)F

Energy above the relaxed shape: 1.111 eV

atom	x (Å)	y (Å)	z (Å)	Fx (eV/Å)	Fy (eV/Å)	Fz (eV/Å)
N1	-2.153	-0.741	1.041	-3.408	-0.926	-1.306
C2	-1.754	-0.514	-0.180	0.045	1.673	-4.678
O3	-2.500	-0.465	-1.201	1.094	-0.552	2.474
C4	-0.274	-0.223	-0.487	-0.991	-0.623	2.962
C5	0.218	-0.899	-1.567	1.159	1.463	0.626
C6	1.554	-0.739	-1.865	2.920	1.065	0.223
C7	2.424	0.056	-1.006	-8.263	-1.198	0.946
N8	1.852	0.687	0.089	3.401	-0.850	-1.561
C9	0.615	0.477	0.380	-1.883	0.428	-0.200
C10	0.220	1.292	1.602	-2.360	-0.549	-0.067
F11	-0.102	0.507	2.692	0.339	-0.132	-0.377
F12	-0.930	2.014	1.367	0.281	-0.277	-0.219
H13	-1.634	-0.607	1.802	2.793	0.582	3.206
H14	-3.145	-0.746	1.223	0.030	-0.110	-0.373
H15	-0.505	-1.395	-2.120	-0.784	-1.061	-1.322
H16	2.012	-1.133	-2.780	-0.334	-0.116	0.466
H17	3.376	0.221	-1.149	4.675	0.702	-0.930
H18	0.932	1.998	1.916	1.285	0.483	0.131

## Cc1ccc(/C=N/C(=O)CBr)cc1

Energy above the relaxed shape: 6.135 eV

atom	x (Å)	y (Å)	z (Å)	Fx (eV/Å)	Fy (eV/Å)	Fz (eV/Å)
C1	-1.133	-2.995	2.792	-7.524	-2.312	-1.506
C2	-0.807	-1.953	1.881	7.970	2.810	0.995
C3	0.612	-1.426	2.179	-8.358	5.220	-10.508
C4	1.103	-0.293	1.212	-3.225	-8.567	7.314
C5	0.287	0.098	0.337	-5.758	4.053	-6.757
C6	0.761	1.249	-0.445	0.024	1.421	-4.845
N7	0.205	1.745	-1.591	-2.319	-4.728	6.312
C8	0.582	2.884	-2.064	1.411	-4.109	-6.734
O9	1.067	3.820	-1.649	2.606	7.536	5.747
C10	0.657	2.847	-3.556	-3.385	-0.646	-2.116
Br11	1.511	1.289	-4.405	-0.324	0.646	0.456
C12	-1.106	-0.381	0.008	8.002	-4.312	9.068
C13	-1.481	-1.474	0.764	2.263	2.363	0.554
H14	-0.446	-3.532	3.332	1.934	-0.667	1.067
H15	-1.780	-3.798	2.143	1.627	1.251	1.375
H16	-2.027	-2.686	3.443	1.458	-0.195	-0.313
H17	1.169	-1.773	2.831	5.029	-3.307	6.282
H18	1.981	-0.007	1.463	5.724	2.519	0.813
H19	1.803	1.629	-0.450	-0.338	-0.333	1.471
H20	0.998	3.765	-3.991	0.870	0.145	0.033
H21	-0.446	2.836	-3.827	1.150	-0.466	-0.349
H22	-1.542	-0.020	-0.713	-4.608	3.622	-7.260
H23	-2.345	-1.923	0.623	-4.229	-1.947	-1.099

## C/N=C(/CF)[N+](=O)[O-]

Energy above the relaxed shape: 4.433 eV

atom	x (Å)	y (Å)	z (Å)	Fx (eV/Å)	Fy (eV/Å)	Fz (eV/Å)
C1	-1.085	1.675	0.367	14.813	7.706	6.853
N2	0.361	0.939	0.025	-2.103	6.077	1.449
C3	0.452	-0.228	-0.232	-4.769	-2.136	3.511
C4	1.585	-1.062	-0.133	5.973	7.317	-9.016
F5	1.616	-2.116	0.448	-0.849	-7.403	4.772
N6	-0.905	-1.003	-0.124	1.776	-3.509	-6.059
O7	-1.761	-1.004	0.687	-0.627	0.527	1.328
O8	-0.942	-1.687	-1.273	-0.429	1.686	3.189
H9	-1.749	1.364	-0.099	-11.141	-5.654	-7.030
H10	-1.130	1.927	1.472	-0.189	-1.493	-1.291
H11	-0.833	2.744	0.008	-0.506	-1.700	0.070
H12	1.783	-1.212	-1.331	-0.053	-0.192	2.213
H13	2.508	-0.354	0.102	-1.894	-1.226	0.012

## NC(=O)[C@H]1CC[C@H](C(F)(F)F)CC1

Energy above the relaxed shape: 11.492 eV

atom	x (Å)	y (Å)	z (Å)	Fx (eV/Å)	Fy (eV/Å)	Fz (eV/Å)
N1	-1.837	-0.783	-3.067	21.230	-12.306	17.205
C2	-1.742	0.042	-2.157	5.299	2.843	6.945
O3	-2.329	1.063	-2.059	-2.074	2.299	-0.034
C4	-0.542	-0.257	-1.045	0.361	-0.401	-5.449
C5	0.468	0.777	-1.076	-4.809	5.749	7.510
C6	1.536	0.832	0.014	-11.343	-12.439	0.739
C7	0.683	0.447	1.402	4.473	1.223	0.810
C8	1.597	0.252	2.567	9.234	1.400	-11.695
F9	1.212	0.129	3.651	-3.748	-1.022	9.508
F10	2.621	1.267	2.483	-1.766	1.660	1.199
F11	2.525	-0.691	2.210	-0.644	-2.989	0.688
C12	-0.181	-0.705	1.419	-6.384	2.995	0.628
C13	-1.195	-0.328	0.169	-3.956	-5.392	6.588
H14	-2.329	-0.631	-3.580	-23.053	6.821	-24.129
H15	-1.360	-1.665	-3.201	0.187	0.605	0.769
H16	0.046	-1.082	-1.471	-0.825	-1.175	0.843
H17	-0.250	1.784	-1.093	1.535	-1.684	0.900
H18	0.815	1.002	-1.890	4.347	1.121	-9.175
H19	1.853	-0.217	-0.166	1.540	0.709	0.286
H20	2.174	1.455	0.104	7.715	8.007	0.896
H21	0.377	1.321	1.880	-2.710	2.077	-0.495
H22	0.059	-1.617	1.120	2.578	-3.783	-0.785
H23	-0.728	-0.829	2.523	1.026	0.445	-3.041
H24	-1.745	0.485	0.595	-0.252	1.041	-0.918
H25	-2.051	-1.243	0.121	2.039	2.197	0.207